# Electron affinities of radicals, computed (isolated molecules, 298.15 K, from a machine-learned potential, ±0.6 kcal/mol)

| radical | anion | electron affinity (kcal/mol) |
| --- | --- | --- |
| CS[CH]C(=O)OCC1CC1 | CS[CH-]C(=O)OCC1CC1 | 40.9 |
| [CH2]C(=O)Oc1cc(S)nc(C(C)(C)C)c1 | [CH2-]C(=O)Oc1cc(S)nc(C(C)(C)C)c1 | 58.4 |
| CC(=O)Oc1cc([S])nc(C(C)(C)C)c1 | CC(=O)Oc1cc([S-])nc(C(C)(C)C)c1 | 65.2 |